Enthalpies of homolysis of CC(=O)C(CCl)CCC(F)(F)F, calculated (gas phase, 298.15 K, ±2 kJ/mol):

| bond | radicals formed | enthalpy of homolysis (kJ/mol) |
| --- | --- | --- |
| C-F | CC(=O)C(CCl)CC[C](F)F + [F] | 533.3 |
| C-H | CC(=O)C(CCl)C[CH]C(F)(F)F + [H] | 425.8 |
| C-C | [CH2]CC(CCl)C(C)=O + F[C](F)F | 422.6 |
| C-H | CC(=O)C([CH]CC(F)(F)F)CCl + [H] | 414.9 |
| C-H | CC(=O)C([CH]Cl)CCC(F)(F)F + [H] | 405.2 |
| C-H | [CH2]C(=O)C(CCl)CCC(F)(F)F + [H] | 402.0 |
| C-C | [CH2]C(CCl)C(C)=O + [CH2]C(F)(F)F | 386.1 |
| C-H | CC(=O)[C](CCl)CCC(F)(F)F + [H] | 375.7 |
| C-C | [CH3] + O=[C]C(CCl)CCC(F)(F)F | 358.5 |
| C-Cl | [CH2]C(CCC(F)(F)F)C(C)=O + [Cl] | 349.5 |
| C-C | CC(=O)[CH]CCl + [CH2]CC(F)(F)F | 343.1 |
| C-C | C[C]=O + FC(F)(F)CC[CH]CCl | 336.9 |
| C-C | CC(=O)[CH]CCC(F)(F)F + [CH2]Cl | 331.6 |